Distorted molecules: computed positions (Å) and forces (eV/Å, ±0.009); atoms in the order of the SMILES, hydrogens last

CO[C@](C)(O)C(C)(C)C

Energy above the relaxed shape: 1.569 eV

25
positions, forces
C -1.807 -0.089 -2.115 0.021 2.946 -0.436
O -1.281 -0.490 -0.904 2.800 0.998 1.565
C -0.013 0.250 -0.515 -0.259 0.065 -4.070
C -0.250 1.770 -0.583 -0.424 -2.115 -3.665
O 1.007 -0.039 -1.583 -2.117 6.102 1.428
C 0.497 -0.280 0.766 -1.814 -0.973 1.002
C 1.726 0.356 1.265 0.826 2.391 0.486
C -0.604 -0.076 1.830 1.232 -3.102 1.132
C 0.746 -1.762 0.584 -0.821 -2.022 1.010
H -2.419 0.877 -2.044 0.888 -1.103 -0.065
H -1.117 -0.014 -2.964 0.357 0.227 0.511
H -2.448 -0.833 -2.378 -2.096 -2.057 -0.709
H -0.473 2.100 -1.669 0.496 -0.579 1.908
H 0.569 2.255 -0.213 2.258 1.328 0.610
H -1.043 1.999 0.024 -2.156 0.605 1.324
H 1.132 -0.911 -1.644 0.537 -5.194 -0.104
H 2.482 0.410 0.475 0.219 -0.285 0.406
H 2.047 -0.175 2.183 0.139 0.396 -0.655
H 1.497 1.444 1.540 0.449 -1.444 -0.111
H -1.452 -0.587 1.457 -0.995 -0.790 -0.089
H -0.277 -0.623 2.817 -0.647 1.399 -1.685
H -0.948 0.899 1.964 0.141 1.766 0.537
H -0.116 -2.369 0.134 1.054 1.080 0.935
H 1.041 -2.165 1.585 -0.659 0.037 -0.615
H 1.614 -2.017 0.009 0.571 0.321 -0.646

C=C/C=C(/C(=O)C(F)(F)F)C1CCC1

Energy above the relaxed shape: 0.285 eV

25
positions, forces
C 2.909 -0.772 -1.915 0.025 0.001 -0.008
C 1.864 -0.157 -1.344 0.006 -0.031 0.055
C 0.705 -0.903 -0.895 0.042 -0.097 -0.067
C -0.401 -0.407 -0.295 0.509 -0.803 0.327
C -1.565 -1.289 -0.068 -0.058 0.029 -0.024
O -2.670 -0.867 0.179 0.022 -0.003 0.027
C -1.405 -2.832 -0.153 0.020 0.015 -0.026
F -2.495 -3.435 0.283 0.000 0.001 -0.005
F -1.193 -3.227 -1.416 -0.003 0.001 0.010
F -0.374 -3.260 0.584 -0.009 -0.001 -0.002
C -0.570 0.965 0.199 -2.867 2.197 -3.255
C -1.234 1.260 1.537 0.305 -0.333 0.791
C -0.370 2.533 1.629 -0.041 0.092 0.018
C 0.541 1.938 0.539 0.760 -0.148 0.581
H 2.922 -1.846 -2.045 -0.005 0.015 -0.001
H 3.769 -0.216 -2.259 -0.014 -0.010 -0.002
H 1.872 0.916 -1.234 0.005 0.013 -0.003
H 0.749 -1.962 -1.111 -0.040 0.012 -0.106
H -1.264 1.520 -0.610 1.282 -1.060 1.469
H -0.884 0.498 2.234 -0.091 0.098 0.345
H -2.312 1.349 1.613 0.027 -0.069 -0.179
H 0.084 2.772 2.587 -0.013 0.002 -0.017
H -0.911 3.404 1.261 0.001 -0.003 -0.006
H 1.348 1.356 0.983 0.257 0.224 0.161
H 0.952 2.613 -0.210 -0.118 -0.140 -0.086

N=C(N)Cc1cccs1

Energy above the relaxed shape: 6.129 eV

17
positions, forces
N 0.016 0.374 3.073 6.628 -7.220 0.055
C 0.414 0.282 1.990 4.656 -3.137 -9.272
N 1.573 -0.846 1.500 -3.363 6.818 -5.435
C 0.067 1.111 0.673 3.269 6.696 11.156
C -0.411 0.503 -0.339 -2.282 -7.582 -12.910
C 0.326 0.289 -1.601 -0.495 1.459 0.815
C -0.342 -0.519 -2.746 0.091 4.326 10.301
C -1.389 -1.019 -2.125 -3.942 -3.379 -2.269
S -1.837 -0.649 -0.520 1.224 1.478 0.277
H -0.531 0.824 3.532 -8.124 7.125 6.142
H 1.693 -1.428 2.177 0.763 -4.868 4.926
H 1.415 -1.242 0.515 0.014 0.809 2.457
H -0.688 1.752 1.284 0.767 -0.110 -1.654
H 0.993 1.781 0.454 -1.596 -1.193 0.280
H 1.320 0.849 -1.653 -1.435 -0.872 -0.270
H 0.113 -0.740 -3.543 2.939 -1.608 -6.225
H -2.068 -1.742 -2.738 0.886 1.259 1.623

OCC(F)F

Energy above the relaxed shape: 1.296 eV

9
positions, forces
O -1.025 -0.862 -0.922 -1.351 1.108 2.708
C -0.464 -0.417 0.346 -4.027 5.412 -3.419
C 0.567 0.694 -0.049 -5.963 2.982 3.889
F 1.545 0.186 -0.644 3.247 -0.912 -1.474
F 0.953 1.374 1.236 -0.156 -1.463 -2.666
H -0.386 -1.322 -1.374 2.233 -1.716 -1.650
H -1.433 0.002 0.851 2.265 -0.371 -0.642
H -0.012 -1.020 0.971 2.083 -3.983 2.618
H -0.037 1.495 -0.627 1.670 -1.058 0.636